**Conformers, calculated (gas phase, atoms numbered as in the SMILES, hydrogens last, ±0.4 kJ/mol)**

N=C(CCO)OCCCO:

conformer: shape | ΔE (kJ/mol)
1: N1-C2-C3-C4 -119°; C2-C3-C4-O5 64°; C3-C4-O5-H16 -76°; N1-C2-O6-C7 -7°; C2-O6-C7-C8 74°; hydrogen bond O5-H···O10 1.88 Å; hydrogen bond O10-H···N1 2.26 Å | 0.00
2: N1-C2-C3-C4 -125°; C2-C3-C4-O5 -76°; C3-C4-O5-H16 55°; N1-C2-O6-C7 -6°; C2-O6-C7-C8 103°; hydrogen bond O10-H···N1 1.95 Å | 6.85
3: N1-C2-C3-C4 22°; C2-C3-C4-O5 -68°; C3-C4-O5-H16 -179°; N1-C2-O6-C7 2°; C2-O6-C7-C8 180°; hydrogen bond N1-H···O5 2.20 Å | 10.36
4: N1-C2-C3-C4 93°; C2-C3-C4-O5 -64°; C3-C4-O5-H16 60°; N1-C2-O6-C7 1°; C2-O6-C7-C8 177° | 13.46
5: N1-C2-C3-C4 -124°; C2-C3-C4-O5 -74°; C3-C4-O5-H16 50°; N1-C2-O6-C7 1°; C2-O6-C7-C8 -178° | 13.70

O=C(O)CCOC(=O)OCB(O)O:

1: O1-C2-O3-H14 0°; O1-C2-C4-C5 23°; C2-C4-C5-O6 70°; C4-C5-O6-C7 -179°; C5-O6-C7-O8 0°; hydrogen bond O13-H···O8 1.88 Å | 0.00
2: O1-C2-O3-H14 1°; O1-C2-C4-C5 -99°; C2-C4-C5-O6 57°; C4-C5-O6-C7 -177°; C5-O6-C7-O8 -2°; hydrogen bond O13-H···O1 1.96 Å | 13.26
3: O1-C2-O3-H14 0°; O1-C2-C4-C5 -135°; C2-C4-C5-O6 180°; C4-C5-O6-C7 -178°; C5-O6-C7-O8 2°; hydrogen bond O13-H···O8 1.91 Å | 19.74
4: O1-C2-O3-H14 1°; O1-C2-C4-C5 16°; C2-C4-C5-O6 65°; C4-C5-O6-C7 79°; C5-O6-C7-O8 1° | 20.60
5: O1-C2-O3-H14 -1°; O1-C2-C4-C5 130°; C2-C4-C5-O6 -58°; C4-C5-O6-C7 -178°; C5-O6-C7-O8 -2° | 35.49

C=C(C)[C@@H](N)CC1CC1:

1: C1-C2-C4-N5 120°; C2-C4-N5-H16 -63°; C2-C4-C6-C7 174°; C4-C6-C7-C8 161° | 0.00
2: C1-C2-C4-N5 118°; C2-C4-N5-H16 180°; C2-C4-C6-C7 61°; C4-C6-C7-C8 152° | 0.36
3: C1-C2-C4-N5 118°; C2-C4-N5-H16 -176°; C2-C4-C6-C7 176°; C4-C6-C7-C8 -147° | 1.93
4: C1-C2-C4-N5 124°; C2-C4-N5-H16 180°; C2-C4-C6-C7 64°; C4-C6-C7-C8 -92° | 2.82
5: C1-C2-C4-N5 -117°; C2-C4-N5-H16 -180°; C2-C4-C6-C7 174°; C4-C6-C7-C8 162° | 5.91

C=CCC(=O)/C=C(/O)OC(F)(F)F:

1: C1-C2-C3-C4 130°; C2-C3-C4-O5 95°; C3-C4-C6-C7 -8°; C6-C7-O8-H20 -9°; C6-C7-O9-C10 147° | 0.00
2: C1-C2-C3-C4 -117°; C2-C3-C4-O5 -111°; C3-C4-C6-C7 -175°; C6-C7-O8-H20 -177°; C6-C7-O9-C10 -101° | 1.82
3: C1-C2-C3-C4 -129°; C2-C3-C4-O5 -5°; C3-C4-C6-C7 -171°; C6-C7-O8-H20 -175°; C6-C7-O9-C10 -104° | 2.36
4: C1-C2-C3-C4 130°; C2-C3-C4-O5 6°; C3-C4-C6-C7 176°; C6-C7-O8-H20 177°; C6-C7-O9-C10 100° | 2.39
5: C1-C2-C3-C4 128°; C2-C3-C4-O5 3°; C3-C4-C6-C7 -5°; C6-C7-O8-H20 161°; C6-C7-O9-C10 122° | 2.67

NN(C(=O)c1cnc2c(c1)[C@@H](S(N)(=O)=O)CO2)c1cnccn1:

1: H24-N1-N2-C3 -107°; N1-N2-C3-O4 -4°; N2-C3-C5-C6 136°; C9-C11-S12-N13 53°; C11-S12-N13-H29 118°; hydrogen bond N1-H···O4 2.08 Å; hydrogen bond N13-H···N20 2.08 Å | 0.00
2: H24-N1-N2-C3 155°; N1-N2-C3-O4 -19°; N2-C3-C5-C6 138°; C9-C11-S12-N13 54°; C11-S12-N13-H29 -111°; hydrogen bond N13-H···N20 2.05 Å | 11.82
3: H24-N1-N2-C3 132°; N1-N2-C3-O4 155°; N2-C3-C5-C6 147°; C9-C11-S12-N13 53°; C11-S12-N13-H29 -100° | 13.32
4: H24-N1-N2-C3 131°; N1-N2-C3-O4 156°; N2-C3-C5-C6 143°; C9-C11-S12-N13 49°; C11-S12-N13-H29 -66° | 14.07
5: H24-N1-N2-C3 136°; N1-N2-C3-O4 157°; N2-C3-C5-C6 -37°; C9-C11-S12-N13 54°; C11-S12-N13-H29 -104° | 16.39

COS(=O)(=O)c1cccc(CO)c1:

1: C1-O2-S3-O4 -172°; O2-S3-C6-C7 -100°; C9-C10-C11-O12 1°; C10-C11-O12-H22 -179° | 0.00
2: C1-O2-S3-O4 40°; O2-S3-C6-C7 -82°; C9-C10-C11-O12 140°; C10-C11-O12-H22 168° | 0.77
3: C1-O2-S3-O4 68°; O2-S3-C6-C7 90°; C9-C10-C11-O12 -10°; C10-C11-O12-H22 178° | 4.54
4: C1-O2-S3-O4 64°; O2-S3-C6-C7 -88°; C9-C10-C11-O12 -9°; C10-C11-O12-H22 179° | 4.59
5: C1-O2-S3-O4 -65°; O2-S3-C6-C7 -95°; C9-C10-C11-O12 166°; C10-C11-O12-H22 173° | 6.15